Bond dissociation enthalpies (calculated, isolated molecules, 298.15 K, ±2 kJ/mol)

NN1CCC([N+](=O)[O-])CC1=O

bond  radicals formed                                    bond dissociation enthalpy (kJ/mol)
C-N   NN1CC[CH]CC1=O + O=[N+][O-]                        255.5
N-N   amino radical, [NH2] + O=C1CC([N+](=O)[O-])CC[N]1  322.3
N-H   [NH]N1CCC([N+](=O)[O-])CC1=O + hydrogen atom, [H]  350.8
C-H   NN1[CH]CC([N+](=O)[O-])CC1=O + hydrogen atom, [H]  383.9
C-H   NN1CC[C]([N+](=O)[O-])CC1=O + hydrogen atom, [H]   394.8
C-H   NN1CCC([N+](=O)[O-])[CH]C1=O + hydrogen atom, [H]  403.3
C-H   NN1C[CH]C([N+](=O)[O-])CC1=O + hydrogen atom, [H]  420.1

NN1CCC(c2ccccc2)CC1=O

bond  radicals formed                                bond dissociation enthalpy (kJ/mol)
N-N   amino radical, [NH2] + O=C1CC(c2ccccc2)CC[N]1  315.7
N-H   [NH]N1CCC(c2ccccc2)CC1=O + hydrogen atom, [H]  347.1
C-H   NN1CC[C](c2ccccc2)CC1=O + hydrogen atom, [H]   367.5
C-H   NN1[CH]CC(c2ccccc2)CC1=O + hydrogen atom, [H]  382.3
C-H   NN1CCC(c2ccccc2)[CH]C1=O + hydrogen atom, [H]  392.9
C-H   NN1C[CH]C(c2ccccc2)CC1=O + hydrogen atom, [H]  417.3
C-C   NN1CC[CH]CC1=O + phenyl radical, [c]1ccccc1    425.9
C-H   NN1CCC(c2[c]cccc2)CC1=O + hydrogen atom, [H]   468.4
C-H   NN1CCC(c2c[c]ccc2)CC1=O + hydrogen atom, [H]   471.3
C-H   NN1CCC(c2cc[c]cc2)CC1=O + hydrogen atom, [H]   472.8

O=C(O)C1CCN(Br)C(=O)C1

bond  radicals formed                                 bond dissociation enthalpy (kJ/mol)
Br-N  O=C1CC(C(=O)O)CC[N]1 + bromine atom, [Br]       225.0
C-C   O=[C]O + O=C1C[CH]CCN1Br                        379.4
C-H   O=C(O)[C]1CCN(Br)C(=O)C1 + hydrogen atom, [H]   380.7
C-H   O=C(O)C1C[CH]N(Br)C(=O)C1 + hydrogen atom, [H]  391.4
C-H   O=C(O)C1[CH]C(=O)N(Br)CC1 + hydrogen atom, [H]  396.2
C-H   O=C(O)C1[CH]CN(Br)C(=O)C1 + hydrogen atom, [H]  422.5
C-O   O=[C]C1CCN(Br)C(=O)C1 + hydroxyl radical, [OH]  459.1
O-H   [O]C(=O)C1CCN(Br)C(=O)C1 + hydrogen atom, [H]   462.2